One bond to hydrogen stretched or pressed: calculated positions (Å) and forces (eV/Å, ±0.009); atoms in the order of the SMILES, hydrogens last

| molecule | bond | relaxed length (Å) | length (Å) | force on H, away from its neighbour (eV/Å) | energy above the relaxed shape (eV) |
| --- | --- | --- | --- | --- | --- |
| CC(=O)[SiH2]CBr | Si4–H10 | 1.475 | 1.622 | -1.956 | 0.161 |
| N#CCC(=N)OCc1ccc(N)cc1 | C7–H19 | 1.086 | 1.195 | -2.691 | 0.163 |
| COC(=O)/C(=C/C1CC1)C1CC1 | C10–H22 | 1.082 | 1.298 | -4.023 | 0.536 |
| OCCC/N=C/Oc1ccccc1 | C2–H15 | 1.088 | 1.002 | 3.643 | 0.144 |
| CC(C)C[C@@](O)(C#N)[Si](C)(C)C | C2–H16 | 1.095 | 0.964 | 6.125 | 0.350 |
| N#Cc1ccc(C[C@@H](F)CF)cc1 | C10–H19 | 1.089 | 1.198 | -2.630 | 0.158 |
| O/C(=C/C(F)F)CC(F)F | C8–H16 | 1.088 | 1.197 | -2.669 | 0.161 |

## CC(=O)[SiH2]CBr

Positions:
C1 -0.191 1.675 1.317
C2 0.302 1.027 0.056
O3 0.414 1.647 -0.988
Si4 0.762 -0.832 -0.054
C5 -0.361 -1.539 -1.372
Br6 -2.193 -1.408 -0.708
H7 0.500 1.477 2.137
H8 -0.312 2.746 1.172
H9 -1.147 1.224 1.590
H10 0.547 -1.632 1.341
H11 2.172 -0.912 -0.482
H12 -0.326 -0.956 -2.288
H13 -0.187 -2.588 -1.594

Forces:
C1 -0.007 -0.004 0.007
C2 -0.027 0.039 0.034
O3 0.012 -0.054 0.011
Si4 -0.238 -0.908 1.552
C5 -0.025 -0.037 0.061
Br6 -0.001 0.004 -0.015
H7 0.008 -0.005 0.000
H8 -0.008 0.002 -0.007
H9 0.011 -0.004 0.000
H10 0.260 0.963 -1.682
H11 -0.005 -0.021 0.033
H12 0.019 0.009 0.003
H13 0.002 0.015 0.004

## N#CCC(=N)OCc1ccc(N)cc1

Positions:
N1 4.458 2.666 1.347
C2 3.835 2.253 0.466
C3 3.036 1.695 -0.618
C4 2.383 0.382 -0.235
N5 2.436 -0.231 0.869
O6 1.701 -0.066 -1.298
C7 0.920 -1.271 -1.102
C8 -0.422 -0.968 -0.515
C9 -1.445 -0.472 -1.321
C10 -2.689 -0.162 -0.795
C11 -2.942 -0.346 0.567
N12 -4.210 -0.094 1.092
C13 -1.924 -0.851 1.379
C14 -0.681 -1.153 0.843
H15 2.257 2.403 -0.901
H16 3.664 1.539 -1.494
H17 3.015 0.270 1.534
H18 0.824 -1.677 -2.106
H19 1.543 -2.024 -0.414
H20 -1.267 -0.327 -2.380
H21 -3.475 0.212 -1.438
H22 -4.741 0.593 0.584
H23 -4.222 0.088 2.081
H24 -2.109 -1.004 2.434
H25 0.108 -1.521 1.483

Forces:
N1 -0.002 -0.004 -0.004
C2 0.004 0.007 0.004
C3 0.005 0.004 0.001
C4 0.011 0.020 0.018
N5 0.000 0.010 0.024
O6 -0.035 -0.151 0.041
C7 1.297 -1.487 1.374
C8 0.061 -0.047 0.114
C9 0.038 -0.012 -0.042
C10 -0.038 0.004 0.027
C11 -0.011 -0.004 0.012
N12 0.026 -0.007 -0.043
C13 -0.015 0.014 -0.003
C14 -0.003 0.008 -0.029
H15 0.002 -0.003 0.000
H16 -0.004 -0.002 -0.002
H17 0.012 0.011 0.005
H18 0.050 -0.047 0.025
H19 -1.410 1.684 -1.555
H20 -0.002 0.005 0.002
H21 0.009 -0.001 0.003
H22 -0.006 -0.004 0.003
H23 0.000 0.008 0.026
H24 -0.003 -0.002 -0.003
H25 0.008 -0.005 0.000

## COC(=O)/C(=C/C1CC1)C1CC1

Positions:
C1 -3.196 2.393 0.646
O2 -2.186 1.628 -0.016
C3 -1.408 0.909 0.812
O4 -1.553 0.917 2.012
C5 -0.392 0.114 0.068
C6 0.291 -0.788 0.793
C7 1.273 -1.754 0.299
C8 2.481 -2.044 1.166
C9 1.399 -3.064 1.047
C10 -0.223 0.342 -1.392
C11 1.154 0.499 -1.982
C12 0.245 1.688 -1.871
H13 -2.745 3.089 1.347
H14 -3.722 2.924 -0.140
H15 -3.874 1.737 1.186
H16 0.078 -0.817 1.857
H17 1.424 -1.796 -0.768
H18 3.416 -2.227 0.661
H19 2.559 -1.495 2.092
H20 1.591 -3.949 0.460
H21 0.744 -3.208 1.894
H22 -1.107 -0.231 -2.151
H23 1.337 0.082 -2.960
H24 1.991 0.452 -1.301
H25 -0.200 2.084 -2.770
H26 0.477 2.422 -1.114

Forces:
C1 -0.001 -0.019 0.006
O2 0.021 -0.009 0.005
C3 -0.052 0.030 -0.002
O4 0.015 -0.008 -0.020
C5 -0.099 -0.056 -0.171
C6 0.017 -0.003 -0.024
C7 0.002 -0.023 -0.014
C8 -0.026 0.000 0.018
C9 0.005 -0.004 0.001
C10 -2.421 -1.553 -2.074
C11 -0.086 -0.080 -0.054
C12 -0.125 -0.089 -0.057
H13 0.002 0.011 0.010
H14 -0.002 -0.001 -0.009
H15 -0.002 0.007 0.004
H16 0.002 0.008 0.005
H17 -0.006 0.003 0.006
H18 0.013 0.001 -0.013
H19 0.001 -0.001 0.000
H20 -0.003 0.016 0.003
H21 0.004 0.000 -0.006
H22 2.730 1.765 2.370
H23 0.009 0.009 -0.007
H24 0.005 -0.019 0.019
H25 0.014 0.016 -0.009
H26 -0.018 -0.001 0.016

## OCCC/N=C/Oc1ccccc1

Positions:
O1 -1.420 1.635 -0.411
C2 -2.112 1.343 -1.611
C3 -1.206 0.803 -2.707
C4 -0.719 -0.615 -2.440
N5 0.004 -0.681 -1.176
C6 1.191 -1.096 -1.216
O7 1.999 -1.190 -0.140
C8 1.494 -0.732 1.076
C9 1.313 0.626 1.289
C10 0.856 1.056 2.528
C11 0.598 0.136 3.539
C12 0.797 -1.222 3.310
C13 1.245 -1.664 2.069
H14 -0.925 0.838 -0.182
H15 -2.528 2.205 -1.908
H16 -2.924 0.630 -1.426
H17 -0.350 1.472 -2.821
H18 -1.754 0.803 -3.653
H19 -1.584 -1.276 -2.357
H20 -0.106 -0.972 -3.276
H21 1.713 -1.435 -2.109
H22 1.510 1.329 0.492
H23 0.699 2.111 2.699
H24 0.242 0.475 4.501
H25 0.599 -1.938 4.093
H26 1.402 -2.713 1.864

Forces:
O1 0.038 -0.022 0.060
C2 1.417 -2.948 0.999
C3 -0.001 -0.085 0.000
C4 0.006 -0.025 -0.005
N5 -0.031 0.006 -0.023
C6 0.013 0.005 -0.004
O7 0.019 -0.011 0.000
C8 -0.016 0.007 0.028
C9 0.006 -0.002 -0.018
C10 0.003 -0.008 0.009
C11 0.018 -0.042 -0.025
C12 -0.003 0.054 -0.017
C13 -0.005 0.018 -0.003
H14 0.014 -0.009 0.022
H15 -1.504 3.135 -1.086
H16 0.014 -0.082 0.015
H17 0.014 0.016 -0.003
H18 -0.001 0.004 0.008
H19 0.007 0.011 0.000
H20 0.006 0.003 0.004
H21 -0.001 -0.005 0.000
H22 -0.002 -0.004 0.006
H23 -0.007 0.006 0.000
H24 -0.004 0.002 0.015
H25 -0.001 -0.020 0.015
H26 0.001 -0.003 0.001

## CC(C)C[C@@](O)(C#N)[Si](C)(C)C

Positions:
C1 0.879 -3.150 -1.236
C2 1.364 -1.763 -0.831
C3 2.557 -1.874 0.111
C4 0.191 -0.985 -0.231
C5 0.436 0.480 0.145
O6 1.190 0.498 1.369
C7 1.178 1.174 -0.918
N8 1.702 1.789 -1.747
Si9 -1.226 1.413 0.413
C10 -2.216 0.427 1.641
C11 -2.105 1.584 -1.220
C12 -0.780 3.091 1.097
H13 0.048 -3.095 -1.941
H14 1.681 -3.721 -1.704
H15 0.541 -3.707 -0.360
H16 1.645 -1.301 -1.629
H17 2.257 -2.349 1.047
H18 2.977 -0.902 0.353
H19 3.337 -2.484 -0.346
H20 -0.637 -1.019 -0.945
H21 -0.154 -1.482 0.680
H22 1.342 1.415 1.617
H23 -2.532 -0.531 1.226
H24 -3.114 0.974 1.935
H25 -1.631 0.230 2.540
H26 -1.481 2.109 -1.945
H27 -2.369 0.613 -1.640
H28 -3.027 2.152 -1.094
H29 -0.308 3.024 2.079
H30 -0.106 3.623 0.425
H31 -1.677 3.701 1.215

Forces:
C1 -0.030 -0.076 0.089
C2 -1.713 -2.783 4.804
C3 -0.030 -0.057 0.085
C4 -0.049 -0.069 0.126
C5 -0.013 -0.016 -0.007
O6 0.000 0.040 0.002
C7 -0.022 -0.031 0.048
N8 0.035 0.027 -0.051
Si9 0.013 -0.002 -0.008
C10 -0.018 -0.009 0.015
C11 0.018 -0.004 -0.002
C12 0.010 0.007 0.003
H13 -0.007 0.009 -0.006
H14 0.000 0.010 0.004
H15 -0.003 -0.020 -0.018
H16 1.804 2.946 -5.058
H17 0.036 0.002 0.001
H18 0.003 0.012 -0.003
H19 -0.004 0.004 0.006
H20 0.002 0.010 -0.002
H21 -0.011 0.022 -0.014
H22 -0.002 -0.031 -0.009
H23 0.002 0.006 -0.001
H24 0.008 -0.004 -0.003
H25 -0.001 0.002 -0.005
H26 -0.008 -0.006 0.005
H27 -0.003 0.012 0.002
H28 -0.006 -0.001 -0.005
H29 -0.004 -0.004 0.004
H30 0.001 0.000 -0.004
H31 -0.007 0.002 0.000

## N#Cc1ccc(C[C@@H](F)CF)cc1

Positions:
N1 0.609 3.795 3.509
C2 0.610 2.989 2.676
C3 0.605 1.994 1.644
C4 0.876 0.661 1.957
C5 0.864 -0.297 0.954
C6 0.587 0.055 -0.367
C7 0.531 -0.991 -1.445
C8 -0.895 -1.451 -1.707
F9 -0.872 -2.336 -2.776
C10 -1.548 -2.129 -0.531
F11 -0.706 -3.088 0.007
C12 0.322 1.392 -0.667
C13 0.328 2.360 0.325
H14 1.093 0.387 2.979
H15 1.067 -1.331 1.197
H16 0.924 -0.594 -2.380
H17 1.125 -1.861 -1.170
H18 -1.524 -0.606 -1.999
H19 -1.790 -1.326 0.325
H20 -2.464 -2.623 -0.849
H21 0.115 1.678 -1.690
H22 0.123 3.394 0.089

Forces:
N1 0.003 -0.046 -0.045
C2 0.001 0.058 0.058
C3 -0.006 -0.016 -0.028
C4 0.000 0.017 0.002
C5 0.004 -0.008 0.012
C6 0.026 0.001 0.013
C7 -0.035 0.007 -0.010
C8 0.014 0.084 0.066
F9 -0.005 -0.018 0.019
C10 -0.402 1.492 1.758
F11 -0.104 0.136 -0.032
C12 -0.006 -0.008 -0.018
C13 -0.006 0.009 0.021
H14 0.002 -0.007 0.002
H15 -0.003 0.003 -0.006
H16 0.004 0.002 -0.005
H17 0.008 -0.003 0.004
H18 0.001 -0.008 0.005
H19 0.516 -1.745 -1.899
H20 -0.018 0.047 0.084
H21 0.002 0.004 0.000
H22 0.006 -0.001 0.001

## O/C(=C/C(F)F)CC(F)F

Positions:
O1 -0.819 -1.353 -1.429
C2 -0.540 -0.561 -0.357
C3 -1.413 0.316 0.145
C4 -1.132 1.230 1.274
F5 -1.501 2.496 0.937
F6 -1.887 0.895 2.360
C7 0.850 -0.832 0.120
C8 1.884 -0.263 -0.821
F9 3.119 -0.650 -0.415
F10 1.852 1.095 -0.766
H11 -1.694 -1.139 -1.766
H12 -2.405 0.405 -0.283
H13 -0.092 1.261 1.588
H14 1.035 -0.424 1.109
H15 0.994 -1.911 0.162
H16 1.738 -0.593 -1.962

Forces:
O1 0.000 -0.012 0.013
C2 0.000 0.015 -0.017
C3 0.007 -0.003 0.000
C4 -0.024 0.012 -0.012
F5 0.008 -0.003 0.000
F6 -0.001 -0.005 0.009
C7 -0.008 -0.055 -0.087
C8 -0.206 -0.579 -2.328
F9 -0.109 0.035 -0.083
F10 0.009 -0.157 -0.050
H11 -0.012 0.003 -0.002
H12 0.001 0.000 0.001
H13 0.012 -0.004 0.002
H14 0.011 0.018 0.008
H15 -0.002 0.009 -0.004
H16 0.314 0.727 2.549